Calculated geometry and vibrations (isolated molecules, Å, at the energy minimum)

O[C@@H](CCl)c1ccc(F)cc1, C8H8ClFO

19
O[C@@H](CCl)c1ccc(F)cc1 C8H8ClFO
O -0.407 2.345 -0.686
C -1.038 1.127 -0.359
C -1.635 0.477 -1.598
Cl -2.860 1.555 -2.334
C -0.017 0.193 0.238
C 1.330 0.298 -0.098
C 2.259 -0.596 0.423
C 1.816 -1.591 1.274
F 2.709 -2.455 1.783
C 0.485 -1.724 1.628
C -0.429 -0.818 1.103
H -1.050 2.882 -1.159
H -1.841 1.293 0.367
H -2.133 -0.457 -1.353
H -0.864 0.309 -2.345
H 1.651 1.093 -0.754
H 3.309 -0.526 0.183
H 0.185 -2.509 2.305
H -1.472 -0.897 1.380

Harmonic vibrations (cm^-1): 32, 69, 98, 190, 223, 239, 324, 397, 399, 422, 429, 498, 537, 566, 644, 718, 745, 805, 833, 849, 864, 895, 960, 985, 1034, 1042, 1108, 1129, 1176, 1199, 1220, 1250, 1267, 1282, 1321, 1339, 1379, 1428, 1450, 1475, 1555, 1646, 1661, 3015, 3092, 3164, 3175, 3209, 3218, 3222, 3799
Zero-point energy: 3.941 eV
Entropy at 298.15 K (vibrations below 60 cm^-1 counted as 60): 417.7 J/(mol K)
Rotational constants (GHz): 2.921, 0.398, 0.374

C=CC[C@@H](Cc1ccccc1)C(=O)O, C12H14O2

28
C=CC[C@@H](Cc1ccccc1)C(=O)O C12H14O2
C -2.598 -3.048 0.802
C -1.610 -2.418 1.434
C -1.615 -0.961 1.769
C -0.468 -0.200 1.077
C -0.646 -0.151 -0.441
C 0.543 0.459 -1.134
C 0.557 1.809 -1.485
C 1.679 2.373 -2.085
C 2.802 1.595 -2.341
C 2.797 0.247 -1.997
C 1.675 -0.314 -1.399
C -0.439 1.197 1.646
O -1.151 2.103 1.298
O 0.451 1.321 2.651
H -2.548 -4.106 0.589
H -3.488 -2.518 0.487
H -0.730 -2.978 1.735
H -2.565 -0.510 1.477
H -1.511 -0.838 2.850
H 0.479 -0.683 1.325
H -1.547 0.423 -0.662
H -0.803 -1.169 -0.798
H -0.312 2.418 -1.277
H 1.673 3.420 -2.352
H 3.673 2.033 -2.807
H 3.664 -0.367 -2.198
H 1.673 -1.365 -1.139
H 0.368 2.227 2.975

Harmonic vibrations (cm^-1): 25, 34, 58, 67, 78, 97, 158, 193, 255, 290, 334, 357, 412, 418, 468, 530, 589, 603, 628, 633, 669, 713, 762, 770, 824, 832, 862, 896, 930, 942, 953, 987, 990, 1006, 1019, 1020, 1050, 1051, 1091, 1100, 1132, 1156, 1173, 1200, 1215, 1235, 1254, 1289, 1322, 1330, 1336, 1345, 1363, 1373, 1431, 1459, 1488, 1490, 1494, 1533, 1632, 1654, 1695, 1810, 3030, 3054, 3065, 3086, 3108, 3139, 3148, 3164, 3180, 3188, 3196, 3207, 3237, 3762
Zero-point energy: 6.364 eV
Entropy at 298.15 K (vibrations below 60 cm^-1 counted as 60): 490.9 J/(mol K)
Rotational constants (GHz): 1.030, 0.437, 0.354

NCc1cocc1-c1ccccc1, C11H11NO

24
NCc1cocc1-c1ccccc1 C11H11NO
N -1.960 2.072 -0.484
C -0.699 1.928 -1.223
C -0.516 0.522 -1.689
C -0.782 0.065 -2.938
O -0.511 -1.260 -3.049
C -0.049 -1.656 -1.835
C -0.022 -0.621 -0.954
C 0.454 -0.683 0.434
C 1.531 -1.510 0.769
C 1.977 -1.597 2.081
C 1.362 -0.848 3.079
C 0.297 -0.016 2.753
C -0.160 0.067 1.442
H -2.733 1.812 -1.082
H -2.100 3.039 -0.222
H -0.633 2.592 -2.091
H 0.114 2.195 -0.547
H -1.140 0.551 -3.829
H 0.199 -2.698 -1.741
H 2.032 -2.069 -0.010
H 2.811 -2.241 2.322
H 1.713 -0.909 4.099
H -0.188 0.567 3.524
H -1.002 0.698 1.192

Harmonic vibrations (cm^-1): 55, 96, 118, 131, 163, 235, 279, 301, 333, 415, 420, 486, 521, 615, 627, 648, 690, 712, 720, 766, 793, 814, 855, 871, 891, 947, 997, 1002, 1005, 1018, 1020, 1051, 1067, 1086, 1101, 1167, 1173, 1199, 1207, 1245, 1255, 1296, 1316, 1343, 1364, 1405, 1436, 1482, 1518, 1529, 1593, 1620, 1643, 1654, 1662, 3003, 3075, 3175, 3179, 3187, 3194, 3205, 3271, 3280, 3496, 3585
Zero-point energy: 5.369 eV
Entropy at 298.15 K (vibrations below 60 cm^-1 counted as 60): 429.9 J/(mol K)
Rotational constants (GHz): 1.388, 0.594, 0.436

O=C[C@@H]1CC[C@H](O)C1, C6H10O2

18
O=C[C@@H]1CC[C@H](O)C1 C6H10O2
O -0.647 1.046 -1.942
C -0.927 -0.097 -1.654
C -0.169 -0.946 -0.674
C -0.901 -0.876 0.683
C -0.444 0.466 1.264
C 0.976 0.724 0.707
O 1.118 2.020 0.161
C 1.211 -0.394 -0.330
H -1.825 -0.566 -2.094
H -0.151 -1.966 -1.062
H -0.556 -1.707 1.299
H -1.985 -0.959 0.596
H -0.476 0.478 2.351
H -1.087 1.273 0.912
H 1.722 0.672 1.497
H 0.583 2.040 -0.642
H 1.758 -0.012 -1.190
H 1.799 -1.197 0.117

Harmonic vibrations (cm^-1): 102, 127, 182, 255, 317, 421, 434, 553, 570, 618, 776, 815, 822, 855, 903, 953, 971, 1003, 1027, 1048, 1099, 1124, 1180, 1187, 1218, 1249, 1284, 1318, 1333, 1352, 1358, 1398, 1420, 1467, 1480, 1493, 1508, 1764, 2938, 3050, 3056, 3063, 3071, 3090, 3098, 3120, 3122, 3749
Zero-point energy: 4.237 eV
Entropy at 298.15 K (vibrations below 60 cm^-1 counted as 60): 354.8 J/(mol K)
Rotational constants (GHz): 2.662, 2.213, 1.677

COC(=O)CNC(=O)NCO, C5H10N2O4

21
COC(=O)CNC(=O)NCO C5H10N2O4
C -4.293 -0.702 0.922
O -2.908 -1.069 0.993
C -2.085 -0.265 0.322
O -2.441 0.694 -0.319
C -0.653 -0.702 0.478
N 0.174 0.111 -0.374
C 1.511 0.185 -0.117
O 2.063 -0.513 0.722
N 2.201 1.104 -0.879
C 3.641 1.066 -0.765
O 4.211 -0.144 -1.196
H -4.635 -0.724 -0.109
H -4.818 -1.440 1.516
H -4.438 0.295 1.328
H -0.575 -1.760 0.230
H -0.368 -0.604 1.528
H -0.292 0.896 -0.800
H 1.835 1.265 -1.803
H 4.048 1.851 -1.395
H 3.892 1.262 0.275
H 3.929 -0.806 -0.556

Harmonic vibrations (cm^-1): 23, 57, 78, 96, 136, 146, 160, 176, 238, 285, 305, 367, 453, 501, 520, 554, 595, 622, 685, 767, 789, 906, 979, 1026, 1033, 1074, 1090, 1109, 1186, 1202, 1220, 1238, 1252, 1275, 1302, 1401, 1413, 1445, 1483, 1495, 1498, 1506, 1508, 1514, 1566, 1744, 1795, 3057, 3070, 3082, 3096, 3150, 3155, 3188, 3601, 3617, 3790
Zero-point energy: 4.626 eV
Entropy at 298.15 K (vibrations below 60 cm^-1 counted as 60): 459.2 J/(mol K)
Rotational constants (GHz): 4.383, 0.384, 0.363